Effects of one substituent, calculated (gas phase, 298.15 K, machine-learned potential, ±2 kJ/mol)

Bond dissociation enthalpy:

| substituent | molecule | product | bond dissociation enthalpy (kJ/mol) |
| --- | --- | --- | --- |
| dimethylamino | Cc1nc2ccc(N(C)C)cc2[nH]1 | Cc1nc2ccc(N(C)C)[c]c2[nH]1 + [H] | 470.6 |
| cyclopropyl | Cc1nc2ccc(C3CC3)cc2[nH]1 | Cc1nc2ccc(C3CC3)[c]c2[nH]1 + [H] | 473.0 |
| methyl | Cc1ccc2nc(C)[nH]c2c1 | Cc1[c]c2[nH]c(C)nc2cc1 + [H] | 473.8 |
| mercapto | Cc1nc2ccc(S)cc2[nH]1 | Cc1nc2ccc(S)[c]c2[nH]1 + [H] | 475.6 |
| acetamido | CC(=O)Nc1ccc2nc(C)[nH]c2c1 | CC(=O)Nc1[c]c2[nH]c(C)nc2cc1 + [H] | 476.8 |
| methylthio | CSc1ccc2nc(C)[nH]c2c1 | CSc1[c]c2[nH]c(C)nc2cc1 + [H] | 477.1 |
| ethynyl | C#Cc1ccc2nc(C)[nH]c2c1 | C#Cc1[c]c2[nH]c(C)nc2cc1 + [H] | 479.5 |
| trifluoromethyl | Cc1nc2ccc(C(F)(F)F)cc2[nH]1 | Cc1nc2ccc(C(F)(F)F)[c]c2[nH]1 + [H] | 480.1 |

Deprotonation enthalpy:

| substituent | molecule | product | deprotonation enthalpy (kJ/mol) |
| --- | --- | --- | --- |
| H | CSC(=O)CC=O | CSC(=O)[CH-]C=O | 1392.7 |
| vinyl | C=CC(=O)CC(=O)SC | C=CC(=O)[CH-]C(=O)SC | 1398.3 |
| tert-butyl | CSC(=O)CC(=O)C(C)(C)C | CSC(=O)[CH-]C(=O)C(C)(C)C | 1408.3 |
| 2-furyl | CSC(=O)CC(=O)c1ccco1 | CSC(=O)[CH-]C(=O)c1ccco1 | 1408.5 |
| amino | CSC(=O)CC(N)=O | CSC(=O)[CH-]C(N)=O | 1416.1 |
| isopropenyl | C=C(C)C(=O)CC(=O)SC | C=C(C)C(=O)[CH-]C(=O)SC | 1417.1 |
| methyl | CSC(=O)CC(C)=O | CSC(=O)[CH-]C(C)=O | 1417.4 |

Proton affinity:

| substituent | molecule | product | proton affinity (kJ/mol) |
| --- | --- | --- | --- |
| cyano | N#CC(N)C(=O)OC[N+](=O)[O-] | N#CC([NH3+])C(=O)OC[N+](=O)[O-] | 822.7 |
| formyl | NC(C=O)C(=O)OC[N+](=O)[O-] | [NH3+]C(C=O)C(=O)OC[N+](=O)[O-] | 881.3 |
| methyl | CC(N)C(=O)OC[N+](=O)[O-] | CC([NH3+])C(=O)OC[N+](=O)[O-] | 889.1 |
| acetyl | CC(=O)C(N)C(=O)OC[N+](=O)[O-] | CC(=O)C([NH3+])C(=O)OC[N+](=O)[O-] | 901.4 |
| carbamoyl | NC(=O)C(N)C(=O)OC[N+](=O)[O-] | NC(=O)C([NH3+])C(=O)OC[N+](=O)[O-] | 901.4 |
| cyclopropyl | NC(C(=O)OC[N+](=O)[O-])C1CC1 | [NH3+]C(C(=O)OC[N+](=O)[O-])C1CC1 | 903.5 |
| phenyl | NC(C(=O)OC[N+](=O)[O-])c1ccccc1 | [NH3+]C(C(=O)OC[N+](=O)[O-])c1ccccc1 | 907.2 |
| acetamido | CC(=O)NC(N)C(=O)OC[N+](=O)[O-] | CC(=O)NC([NH3+])C(=O)OC[N+](=O)[O-] | 912.9 |